**Bond strengths, calculated (gas phase, 298.15 K, from a machine-learned potential, ±0.5 kcal/mol)**

C#CCC(CC1CCC1)N=O:

bond,radicals formed,bond dissociation enthalpy (kcal/mol)
C-N,C#CC[CH]CC1CCC1 + [N]=O,41.2
C-C,C#C[CH2] + O=N[CH]CC1CCC1,48.4
C-C,C#CC[CH]N=O + [CH2]C1CCC1,60.0
C-H,C#CC[C](CC1CCC1)N=O + [H],68.5
C-C,C#CCC([CH2])N=O + [CH]1CCC1,89.5
C-H,C#C[CH]C(CC1CCC1)N=O + [H],89.5
C-H,C#CCC([CH]C1CCC1)N=O + [H],97.0
C-H,C#CCC(C[C]1CCC1)N=O + [H],98.3
C-H,C#CCC(CC1C[CH]C1)N=O + [H],100.5
C-H,C#CCC(CC1[CH]CC1)N=O + [H],100.7
C-C,[C]#C + [CH2]C(CC1CCC1)N=O,122.9
C-H,[C]#CCC(CC1CCC1)N=O + [H],133.5

C#CCC(Cc1cccs1)N=O:

bond,radicals formed,bond dissociation enthalpy (kcal/mol)
C-N,C#CC[CH]Cc1cccs1 + [N]=O,40.8
C-C,C#CC[CH]N=O + [CH2]c1cccs1,46.4
C-C,C#C[CH2] + O=N[CH]Cc1cccs1,49.3
C-H,C#CC[C](Cc1cccs1)N=O + [H],69.1
C-H,C#CCC([CH]c1cccs1)N=O + [H],85.0
C-H,C#C[CH]C(Cc1cccs1)N=O + [H],89.2
C-C,C#CCC([CH2])N=O + [c]1cccs1,107.2
C-H,C#CCC(Cc1c[c]cs1)N=O + [H],115.4
C-H,C#CCC(Cc1[c]ccs1)N=O + [H],115.7
C-H,C#CCC(Cc1cc[c]s1)N=O + [H],117.8
C-C,[C]#C + [CH2]C(Cc1cccs1)N=O,124.1
C-H,[C]#CCC(Cc1cccs1)N=O + [H],133.4